Electron affinities of radicals (calculated, gas phase, 298.15 K, ±1.9 kJ/mol)

radical,anion,electron affinity (kJ/mol)
CC1CC(C=N[O])C1,CC1CC(C=N[O-])C1,144.5
CC1C[C](C=O)C1,CC1C[C-](C=O)C1,150.8
CC1CCC([NH])(O)O1,CC1CCC([NH-])(O)O1,161.1
CC1CC1(N)C=N[O],CC1CC1(N)C=N[O-],164.6
CC1CCC(N)([O])O1,CC1CCC(N)([O-])O1,244.7
CC1CC(F)CC([S])S1,CC1CC(F)CC([S-])S1,248.0